Bond lengths and angles, computed (gas phase, atoms numbered as in the SMILES, hydrogens last):

**CC(=O)N[C@]1(C(N)=O)CCCN[C@@H]1C[C@H]1CCCNC1**

| bond | length (Å) |
| --- | --- |
| C1-C2 | 1.512 |
| C2=O3 | 1.220 |
| C2-N4 | 1.363 |
| N4-C5 | 1.459 |
| C5-C6 | 1.554 |
| C6-N7 | 1.344 |
| C6=O8 | 1.224 |
| C5-C9 | 1.544 |
| C9-C10 | 1.525 |
| C10-C11 | 1.518 |
| C11-N12 | 1.465 |
| N12-C13 | 1.475 |
| C13-C14 | 1.530 |
| C14-C15 | 1.526 |
| C15-C16 | 1.528 |
| C16-C17 | 1.526 |
| C17-C18 | 1.525 |
| C18-N19 | 1.458 |
| N19-C20 | 1.457 |
| C13-C5 | 1.556 |
| C20-C15 | 1.532 |

| angle | value (degrees) |
| --- | --- |
| C1-C2-O3 | 121.4 |
| C1-C2-N4 | 113.5 |
| O3-C2-N4 | 125.1 |
| C2-N4-C5 | 128.2 |
| N4-C5-C6 | 102.8 |
| N4-C5-C9 | 111.0 |
| N4-C5-C13 | 111.7 |
| C6-C5-C9 | 109.5 |
| C6-C5-C13 | 110.0 |
| C9-C5-C13 | 111.6 |
| C5-C6-N7 | 116.4 |
| C5-C6-O8 | 120.8 |
| N7-C6-O8 | 122.8 |
| C5-C9-C10 | 114.1 |

**CC(=O)N[C@]1(C(N)=O)CCCN[C@@H]1C[C@@H]1CCCNC1**

| bond | length (Å) |
| --- | --- |
| C1-C2 | 1.511 |
| C2=O3 | 1.224 |
| C2-N4 | 1.356 |
| N4-C5 | 1.470 |
| C5-C6 | 1.538 |
| C6-N7 | 1.353 |
| C6=O8 | 1.220 |
| C5-C9 | 1.542 |
| C9-C10 | 1.526 |
| C10-C11 | 1.524 |
| C11-N12 | 1.456 |
| N12-C13 | 1.453 |
| C13-C14 | 1.527 |
| C14-C15 | 1.527 |
| C15-C16 | 1.527 |
| C16-C17 | 1.526 |
| C17-C18 | 1.525 |
| C18-N19 | 1.460 |
| N19-C20 | 1.458 |
| C13-C5 | 1.562 |
| C20-C15 | 1.531 |

| angle | value (degrees) |
| --- | --- |
| C1-C2-O3 | 120.5 |
| C1-C2-N4 | 114.8 |
| O3-C2-N4 | 124.7 |
| C2-N4-C5 | 132.5 |
| N4-C5-C6 | 116.5 |
| N4-C5-C9 | 105.3 |
| N4-C5-C13 | 112.7 |
| C6-C5-C9 | 106.3 |
| C6-C5-C13 | 108.0 |
| C9-C5-C13 | 107.5 |
| C5-C6-N7 | 118.7 |
| C5-C6-O8 | 118.4 |
| N7-C6-O8 | 122.9 |
| C5-C9-C10 | 112.7 |

**C=C(C)c1nnnc(S(C)(=O)=O)c1N**

| bond | length (Å) |
| --- | --- |
| C1=C2 | 1.339 |
| C2-C3 | 1.499 |
| C2-C4 | 1.482 |
| C4:N5 | 1.331 |
| N5:N6 | 1.324 |
| N6:N7 | 1.316 |
| N7:C8 | 1.326 |
| C8-S9 | 1.781 |
| S9-C10 | 1.758 |
| S9=O11 | 1.429 |
| S9=O12 | 1.442 |
| C8:C13 | 1.400 |
| C13-N14 | 1.351 |
| C13:C4 | 1.415 |

| angle | value (degrees) |
| --- | --- |
| C1-C2-C3 | 122.6 |
| C1-C2-C4 | 121.1 |
| C3-C2-C4 | 116.2 |
| C2-C4-N5 | 115.3 |
| C2-C4-C13 | 123.4 |
| N5-C4-C13 | 121.2 |
| C4-N5-N6 | 122.3 |
| N5-N6-N7 | 119.5 |
| N6-N7-C8 | 120.6 |
| N7-C8-S9 | 114.4 |
| N7-C8-C13 | 123.8 |
| S9-C8-C13 | 121.8 |
| C8-S9-C10 | 103.8 |
| C8-S9-O11 | 108.5 |